## Calculated bond lengths and angles (gas phase, atoms numbered as in the SMILES, hydrogens last)

### C=CCCSSCCC(=O)O

| bond | length (Å) |
| --- | --- |
| C1=C2 | 1.332 |
| C2-C3 | 1.496 |
| C3-C4 | 1.524 |
| C4-S5 | 1.822 |
| S5-S6 | 2.035 |
| S6-C7 | 1.816 |
| C7-C8 | 1.521 |
| C8-C9 | 1.504 |
| C9=O10 | 1.203 |
| C9-O11 | 1.348 |

| angle | value (degrees) |
| --- | --- |
| C1-C2-C3 | 124.0 |
| C2-C3-C4 | 113.4 |
| C3-C4-S5 | 114.4 |
| C4-S5-S6 | 104.2 |
| S5-S6-C7 | 103.3 |
| S6-C7-C8 | 114.0 |
| C7-C8-C9 | 112.8 |
| C8-C9-O10 | 125.6 |
| C8-C9-O11 | 111.7 |
| O10-C9-O11 | 122.6 |

### O=S(=O)(Nc1cnns1)[C@]12CCCCC[C@H]1C[C@H](C(F)(F)F)S2

| bond | length (Å) |
| --- | --- |
| O1=S2 | 1.423 |
| S2=O3 | 1.429 |
| S2-N4 | 1.644 |
| N4-C5 | 1.388 |
| C5:C6 | 1.373 |
| C6:N7 | 1.361 |
| N7:N8 | 1.285 |
| N8:S9 | 1.690 |
| S2-C10 | 1.827 |
| C10-C11 | 1.538 |
| C11-C12 | 1.532 |
| C12-C13 | 1.524 |
| C13-C14 | 1.522 |
| C14-C15 | 1.528 |
| C15-C16 | 1.536 |
| C16-C17 | 1.531 |
| C17-C18 | 1.527 |
| C18-C19 | 1.513 |
| C19-F20 | 1.340 |
| C19-F21 | 1.339 |
| C19-F22 | 1.329 |
| C18-S23 | 1.818 |
| S9:C5 | 1.705 |
| C16-C10 | 1.548 |
| S23-C10 | 1.826 |

| angle | value (degrees) |
| --- | --- |
| O1-S2-O3 | 121.2 |
| O1-S2-N4 | 105.6 |
| O1-S2-C10 | 109.1 |
| O3-S2-N4 | 105.8 |
| O3-S2-C10 | 108.3 |
| N4-S2-C10 | 105.7 |
| S2-N4-C5 | 125.6 |
| N4-C5-C6 | 125.7 |
| N4-C5-S9 | 126.5 |
| C6-C5-S9 | 107.7 |
| C5-C6-N7 | 114.1 |
| C6-N7-N8 | 114.0 |
| N7-N8-S9 | 112.0 |
| N8-S9-C5 | 92.2 |

### N#CCc1cc(CC(=O)O)n[nH]1

| bond | length (Å) |
| --- | --- |
| N1#C2 | 1.156 |
| C2-C3 | 1.462 |
| C3-C4 | 1.500 |
| C4:C5 | 1.376 |
| C5:C6 | 1.410 |
| C6-C7 | 1.490 |
| C7-C8 | 1.506 |
| C8=O9 | 1.202 |
| C8-O10 | 1.348 |
| C6:N11 | 1.330 |
| N11:N12 | 1.343 |
| N12:C4 | 1.351 |

| angle | value (degrees) |
| --- | --- |
| N1-C2-C3 | 176.6 |
| C2-C3-C4 | 111.4 |
| C3-C4-C5 | 130.7 |
| C3-C4-N12 | 122.9 |
| C5-C4-N12 | 106.5 |
| C4-C5-C6 | 104.5 |
| C5-C6-C7 | 129.5 |
| C5-C6-N11 | 111.5 |
| C7-C6-N11 | 118.9 |
| C6-C7-C8 | 114.2 |
| C7-C8-O9 | 126.6 |
| C7-C8-O10 | 110.7 |
| O9-C8-O10 | 122.6 |
| C6-N11-N12 | 104.5 |

### C=C(/C=C/c1ccc(C#N)cc1)C1CC1

| bond | length (Å) |
| --- | --- |
| C1=C2 | 1.343 |
| C2-C3 | 1.460 |
| C3=C4 | 1.344 |
| C4-C5 | 1.463 |
| C5:C6 | 1.402 |
| C6:C7 | 1.383 |
| C7:C8 | 1.398 |
| C8-C9 | 1.433 |
| C9#N10 | 1.158 |
| C8:C11 | 1.394 |
| C11:C12 | 1.386 |
| C2-C13 | 1.487 |
| C13-C14 | 1.508 |
| C14-C15 | 1.503 |
| C12:C5 | 1.399 |
| C15-C13 | 1.498 |

| angle | value (degrees) |
| --- | --- |
| C1-C2-C3 | 119.5 |
| C1-C2-C13 | 122.5 |
| C3-C2-C13 | 118.0 |
| C2-C3-C4 | 124.4 |
| C3-C4-C5 | 126.1 |
| C4-C5-C6 | 123.2 |
| C4-C5-C12 | 118.7 |
| C6-C5-C12 | 118.2 |
| C5-C6-C7 | 121.0 |
| C6-C7-C8 | 120.0 |
| C7-C8-C9 | 120.0 |
| C7-C8-C11 | 119.8 |
| C9-C8-C11 | 120.2 |
| C8-C9-N10 | 180.0 |

### C=C(/C=C\c1ccc(C#N)cc1)C1CC1

| bond | length (Å) |
| --- | --- |
| C1=C2 | 1.343 |
| C2-C3 | 1.472 |
| C3=C4 | 1.345 |
| C4-C5 | 1.470 |
| C5:C6 | 1.399 |
| C6:C7 | 1.385 |
| C7:C8 | 1.396 |
| C8-C9 | 1.434 |
| C9#N10 | 1.158 |
| C8:C11 | 1.396 |
| C11:C12 | 1.386 |
| C2-C13 | 1.489 |
| C13-C14 | 1.506 |
| C14-C15 | 1.496 |
| C12:C5 | 1.398 |
| C15-C13 | 1.511 |

| angle | value (degrees) |
| --- | --- |
| C1-C2-C3 | 118.0 |
| C1-C2-C13 | 122.8 |
| C3-C2-C13 | 119.2 |
| C2-C3-C4 | 129.7 |
| C3-C4-C5 | 128.4 |
| C4-C5-C6 | 119.7 |
| C4-C5-C12 | 121.6 |
| C6-C5-C12 | 118.7 |
| C5-C6-C7 | 121.0 |
| C6-C7-C8 | 119.6 |
| C7-C8-C9 | 120.0 |
| C7-C8-C11 | 120.1 |
| C9-C8-C11 | 120.0 |
| C8-C9-N10 | 179.8 |